**Calculated electron affinities of radicals (gas phase, 298.15 K, ±0.5 kcal/mol)**

radical: anion, electron affinity (kcal/mol)
- O=CCC(=O)[C]1CC1: O=CCC(=O)[C-]1CC1, 49.4
- [CH2]C(=O)C(C=O)=CC=C: C=CC=C(C=O)C([CH2-])=O, 55.1
- O=CCC(=O)[CH]Cl: O=CCC(=O)[CH-]Cl, 55.4
- O=C[CH]C(=O)C1CC1: O=C[CH-]C(=O)C1CC1, 66.4
- [C]#CCC(C=O)=CC=C: [C-]#CCC(C=O)=CC=C, 73.5
- O=C[CH]C(=O)CCl: O=C[CH-]C(=O)CCl, 74.3
- C=CC=C(C=O)C([NH])=O: C=CC=C(C=O)C([NH-])=O, 77.4
- C=CC=C(C=O)B([O])O: C=CC=C(C=O)B([O-])O, 78.7
- [C]#CC(C=O)=CC=C: [C-]#CC(C=O)=CC=C, 81.1